Bond lengths and angles (calculated, isolated molecules, atoms numbered as in the SMILES, hydrogens last)

O=C(c1ccccc1)c1cccc2cscc12

{"bond": "O1=C2", "length_angstrom": 1.220}
{"bond": "C2-C3", "length_angstrom": 1.495}
{"bond": "C3:C4", "length_angstrom": 1.396}
{"bond": "C4:C5", "length_angstrom": 1.387}
{"bond": "C5:C6", "length_angstrom": 1.393}
{"bond": "C6:C7", "length_angstrom": 1.390}
{"bond": "C7:C8", "length_angstrom": 1.391}
{"bond": "C2-C9", "length_angstrom": 1.487}
{"bond": "C9:C10", "length_angstrom": 1.372}
{"bond": "C10:C11", "length_angstrom": 1.425}
{"bond": "C11:C12", "length_angstrom": 1.364}
{"bond": "C12:C13", "length_angstrom": 1.424}
{"bond": "C13:C14", "length_angstrom": 1.384}
{"bond": "C14:S15", "length_angstrom": 1.693}
{"bond": "S15:C16", "length_angstrom": 1.695}
{"bond": "C16:C17", "length_angstrom": 1.385}
{"bond": "C8:C3", "length_angstrom": 1.395}
{"bond": "C17:C9", "length_angstrom": 1.437}
{"bond": "C17:C13", "length_angstrom": 1.440}

{"angle": "O1-C2-C3", "value_degrees": 119.6}
{"angle": "O1-C2-C9", "value_degrees": 120.9}
{"angle": "C3-C2-C9", "value_degrees": 119.5}
{"angle": "C2-C3-C4", "value_degrees": 118.1}
{"angle": "C2-C3-C8", "value_degrees": 122.2}
{"angle": "C4-C3-C8", "value_degrees": 119.6}
{"angle": "C3-C4-C5", "value_degrees": 120.2}
{"angle": "C4-C5-C6", "value_degrees": 120.0}
{"angle": "C5-C6-C7", "value_degrees": 120.0}
{"angle": "C6-C7-C8", "value_degrees": 120.0}
{"angle": "C7-C8-C3", "value_degrees": 120.1}
{"angle": "C2-C9-C10", "value_degrees": 121.1}
{"angle": "C2-C9-C17", "value_degrees": 120.2}
{"angle": "C10-C9-C17", "value_degrees": 118.6}

OCCNC(=S)NCl

{"bond": "O1-C2", "length_angstrom": 1.423}
{"bond": "C2-C3", "length_angstrom": 1.508}
{"bond": "C3-N4", "length_angstrom": 1.447}
{"bond": "N4-C5", "length_angstrom": 1.330}
{"bond": "C5=S6", "length_angstrom": 1.659}
{"bond": "C5-N7", "length_angstrom": 1.391}
{"bond": "N7-Cl8", "length_angstrom": 1.727}

{"angle": "O1-C2-C3", "value_degrees": 106.9}
{"angle": "C2-C3-N4", "value_degrees": 109.1}
{"angle": "C3-N4-C5", "value_degrees": 123.6}
{"angle": "N4-C5-S6", "value_degrees": 126.5}
{"angle": "N4-C5-N7", "value_degrees": 116.2}
{"angle": "S6-C5-N7", "value_degrees": 117.2}
{"angle": "C5-N7-Cl8", "value_degrees": 118.7}

CN(C)CC(=O)/C=C/CCl

{"bond": "C1-N2", "length_angstrom": 1.452}
{"bond": "N2-C3", "length_angstrom": 1.454}
{"bond": "N2-C4", "length_angstrom": 1.449}
{"bond": "C4-C5", "length_angstrom": 1.517}
{"bond": "C5=O6", "length_angstrom": 1.214}
{"bond": "C5-C7", "length_angstrom": 1.487}
{"bond": "C7=C8", "length_angstrom": 1.335}
{"bond": "C8-C9", "length_angstrom": 1.485}
{"bond": "C9-Cl10", "length_angstrom": 1.794}

{"angle": "C1-N2-C3", "value_degrees": 110.4}
{"angle": "C1-N2-C4", "value_degrees": 110.6}
{"angle": "C3-N2-C4", "value_degrees": 110.4}
{"angle": "N2-C4-C5", "value_degrees": 112.5}
{"angle": "C4-C5-O6", "value_degrees": 120.9}
{"angle": "C4-C5-C7", "value_degrees": 116.7}
{"angle": "O6-C5-C7", "value_degrees": 122.4}
{"angle": "C5-C7-C8", "value_degrees": 120.6}
{"angle": "C7-C8-C9", "value_degrees": 123.1}
{"angle": "C8-C9-Cl10", "value_degrees": 110.0}

CN(C)CC(=O)/C=C\CCl

{"bond": "C1-N2", "length_angstrom": 1.455}
{"bond": "N2-C3", "length_angstrom": 1.452}
{"bond": "N2-C4", "length_angstrom": 1.449}
{"bond": "C4-C5", "length_angstrom": 1.517}
{"bond": "C5=O6", "length_angstrom": 1.218}
{"bond": "C5-C7", "length_angstrom": 1.478}
{"bond": "C7=C8", "length_angstrom": 1.340}
{"bond": "C8-C9", "length_angstrom": 1.493}
{"bond": "C9-Cl10", "length_angstrom": 1.791}

{"angle": "C1-N2-C3", "value_degrees": 110.3}
{"angle": "C1-N2-C4", "value_degrees": 110.4}
{"angle": "C3-N2-C4", "value_degrees": 110.5}
{"angle": "N2-C4-C5", "value_degrees": 112.7}
{"angle": "C4-C5-O6", "value_degrees": 120.5}
{"angle": "C4-C5-C7", "value_degrees": 116.7}
{"angle": "O6-C5-C7", "value_degrees": 122.7}
{"angle": "C5-C7-C8", "value_degrees": 123.8}
{"angle": "C7-C8-C9", "value_degrees": 126.0}
{"angle": "C8-C9-Cl10", "value_degrees": 109.9}